Reaction enthalpies from bond strengths, calculated (gas phase, 298.15 K, bond dissociation enthalpies in kJ/mol, machine-learned potential, ±2 kJ/mol)

CN(C)C1CCCC(CO)C1 + methane, C -> CC1CCCC(N(C)C)C1 + methanol, CO: ΔH 23.0 kJ/mol
  broken: C-C in CN(C)C1CCCC(CO)C1 359.8, C-H in methane, C 438.0
  formed: C-C in CC1CCCC(N(C)C)C1 373.2, C-H in methanol, CO 401.6